# Bonds broken and formed (calculated, gas phase, 298.15 K, bond dissociation enthalpies in kJ/mol, machine-learned potential, ±2 kJ/mol)

OCN1CCC(Br)CC1 + OO → ON1CCC(Br)CC1 + OCO: ΔH -122.0 kJ/mol
  broken: N-C in OCN1CCC(Br)CC1 345.8, O-O in OO 209.5
  formed: N-O in ON1CCC(Br)CC1 264.5, C-O in OCO 412.8